**Conformers of NC(=O)[C@@H]1CCCC[C@H]1F (calculated, gas phase, atoms numbered as in the SMILES, hydrogens last, machine-learned potential, ±0.4 kJ/mol)**

conformer  shape                                                                           ΔE (kJ/mol)
1          H11-N1-C2-O3 12°; N1-C2-C4-C5 -163°; C2 on C4 equatorial; F10 on C9 equatorial  0.0
2          H11-N1-C2-O3 -7°; N1-C2-C4-C5 147°; C2 on C4 equatorial; F10 on C9 equatorial   1.0
3          H11-N1-C2-O3 170°; N1-C2-C4-C5 -61°; C2 on C4 axial; F10 on C9 axial            7.4
4          H11-N1-C2-O3 -166°; N1-C2-C4-C5 -167°; C2 on C4 axial; F10 on C9 axial          10.9